# Bond strengths, calculated (gas phase, 298.15 K, some bonds left out, ±0.5 kcal/mol)

## COC(=O)CN=CB(O)O

bond: radicals formed | bond dissociation enthalpy (kcal/mol)
B-O: COC(=O)CN=C[B]O + [OH] (hydroxyl radical) | 152.9
O-H: COC(=O)CN=CB([O])O + [H] (hydrogen atom) | 112.0
C-B: [CH]=NCC(=O)OC + O[B]O | 104.1
C-O: C[O] (methoxy radical) + O=[C]CN=CB(O)O | 100.2
C-H: COC(=O)CN=[C]B(O)O + [H] (hydrogen atom) | 93.5
C-O: [CH3] (methyl radical) + [O]C(=O)CN=CB(O)O | 88.4
C-H: COC(=O)[CH]N=CB(O)O + [H] (hydrogen atom) | 82.6
C-C: CO[C]=O + [CH2]N=CB(O)O | 76.5
C-N: [CH2]C(=O)OC + [N]=CB(O)O | 66.8

## COC(=O)CN=CC(C)(C)C

C-H: [CH2]C(C)(C)C=NCC(=O)OC + [H] (hydrogen atom) | 102.3
C-O: C[O] (methoxy radical) + CC(C)(C)C=NC[C]=O | 99.8
C-H: [CH2]OC(=O)CN=CC(C)(C)C + [H] (hydrogen atom) | 99.6
C-H: COC(=O)CN=[C]C(C)(C)C + [H] (hydrogen atom) | 97.3
C-C: [CH]=NCC(=O)OC + C[C](C)C (tert-butyl radical) | 88.8
C-O: [CH3] (methyl radical) + CC(C)(C)C=NCC([O])=O | 87.8
C-H: COC(=O)[CH]N=CC(C)(C)C + [H] (hydrogen atom) | 84.7
C-C: CO[C]=O + [CH2]N=CC(C)(C)C | 80.6
C-C: COC(=O)CN=C[C](C)C + [CH3] (methyl radical) | 74.8
C-N: [CH2]C(=O)OC + CC(C)(C)C=[N] | 69.0

## COC(=O)CN=CC1CC1

C-H: COC(=O)CN=CC1[CH]C1 + [H] (hydrogen atom) | 109.5
C-C: [CH]=NCC(=O)OC + [CH]1CC1 | 101.7
C-H: COC(=O)CN=C[C]1CC1 + [H] (hydrogen atom) | 100.5
C-O: C[O] (methoxy radical) + O=[C]CN=CC1CC1 | 99.6
C-H: [CH2]OC(=O)CN=CC1CC1 + [H] (hydrogen atom) | 99.5
C-H: COC(=O)CN=[C]C1CC1 + [H] (hydrogen atom) | 97.0
C-O: [CH3] (methyl radical) + [O]C(=O)CN=CC1CC1 | 87.6
C-H: COC(=O)[CH]N=CC1CC1 + [H] (hydrogen atom) | 83.3
C-C: CO[C]=O + [CH2]N=CC1CC1 | 78.9
C-N: [CH2]C(=O)OC + [N]=CC1CC1 | 69.9

## COC(=O)CN=CCC#N

C-C: [CH2]C=NCC(=O)OC + [C]#N | 108.3
C-O: C[O] (methoxy radical) + N#CCC=NC[C]=O | 100.5
C-H: [CH2]OC(=O)CN=CCC#N + [H] (hydrogen atom) | 99.9
C-H: COC(=O)CN=[C]CC#N + [H] (hydrogen atom) | 99.0
C-O: [CH3] (methyl radical) + N#CCC=NCC([O])=O | 89.1
C-H: COC(=O)CN=C[CH]C#N + [H] (hydrogen atom) | 85.6
C-H: COC(=O)[CH]N=CCC#N + [H] (hydrogen atom) | 85.2
C-C: [CH]=NCC(=O)OC + [CH2]C#N | 82.7
C-C: CO[C]=O + [CH2]N=CCC#N | 79.8
C-N: [CH2]C(=O)OC + [N]=CCC#N | 71.3

## COC(=O)CN=CN

C-O: C[O] (methoxy radical) + NC=NC[C]=O | 99.8
C-H: [CH2]OC(=O)CN=CN + [H] (hydrogen atom) | 99.7
N-H: COC(=O)CN=C[NH] + [H] (hydrogen atom) | 99.6
C-H: COC(=O)CN=[C]N + [H] (hydrogen atom) | 99.6
C-N: [CH]=NCC(=O)OC + [NH2] (amino radical) | 99.2
C-H: COC(=O)[CH]N=CN + [H] (hydrogen atom) | 81.1
C-C: CO[C]=O + [CH2]N=CN | 80.8
C-N: [CH2]C(=O)OC + [N]=CN | 75.2

## COC(=O)CN=Cc1ccco1

C-H: COC(=O)CN=Cc1[c]cco1 + [H] (hydrogen atom) | 120.9
C-H: COC(=O)CN=Cc1c[c]co1 + [H] (hydrogen atom) | 120.0
C-H: COC(=O)CN=Cc1cc[c]o1 + [H] (hydrogen atom) | 119.9
C-C: [CH]=NCC(=O)OC + [c]1ccco1 | 114.3
C-O: C[O] (methoxy radical) + O=[C]CN=Cc1ccco1 | 99.7
C-H: [CH2]OC(=O)CN=Cc1ccco1 + [H] (hydrogen atom) | 99.6
C-H: COC(=O)CN=[C]c1ccco1 + [H] (hydrogen atom) | 98.7
C-O: [CH3] (methyl radical) + [O]C(=O)CN=Cc1ccco1 | 87.8
C-H: COC(=O)[CH]N=Cc1ccco1 + [H] (hydrogen atom) | 78.3
C-C: CO[C]=O + [CH2]N=Cc1ccco1 | 72.7
C-N: [CH2]C(=O)OC + [N]=Cc1ccco1 | 71.1

## COC=NCCN

C-H: CO[C]=NCCN + [H] (hydrogen atom) | 102.6
N-H: COC=NCC[NH] + [H] (hydrogen atom) | 100.4
C-H: [CH2]OC=NCCN + [H] (hydrogen atom) | 99.0
C-O: C[O] (methoxy radical) + [CH]=NCCN | 98.2
C-H: COC=NC[CH]N + [H] (hydrogen atom) | 93.0
C-H: COC=N[CH]CN + [H] (hydrogen atom) | 90.3
C-N: [CH2]CN=COC + [NH2] (amino radical) | 87.3
C-N: COC=[N] + [CH2]CN | 84.0
C-O: [CH3] (methyl radical) + NCCN=C[O] | 75.8
C-C: [CH2]N=COC + [CH2]N | 74.2

## COCC=NCBr

C-H: COC[C]=NCBr + [H] (hydrogen atom) | 97.8
C-H: [CH2]OCC=NCBr + [H] (hydrogen atom) | 96.5
C-C: [CH2]OC + [CH]=NCBr | 87.0
C-H: COCC=N[CH]Br + [H] (hydrogen atom) | 86.6
C-O: [CH3] (methyl radical) + [O]CC=NCBr | 84.0
C-H: CO[CH]C=NCBr + [H] (hydrogen atom) | 80.5
C-N: COCC=[N] + [CH2]Br | 73.5
C-O: C[O] (methoxy radical) + [CH2]C=NCBr | 72.3
C-Br: [CH2]N=CCOC + [Br] (bromine atom) | 57.7